Conformers (computed, gas phase, atoms numbered as in the SMILES, hydrogens last, machine-learned potential, ±0.4 kJ/mol):

CS(=O)(=O)/C(=N\O)c1ccco1:

| conformer | shape | relative energy (kJ/mol) |
| --- | --- | --- |
| 1 | C1-S2-C5-N6 60°; C5-N6-O7-H16 177°; S2-C5-C8-C9 -1° | 0.0 |
| 2 | C1-S2-C5-N6 -107°; C5-N6-O7-H16 -3°; S2-C5-C8-C9 23°; hydrogen bond O7-H···O3 1.72 Å | 0.5 |
| 3 | C1-S2-C5-N6 105°; C5-N6-O7-H16 3°; S2-C5-C8-C9 -145°; hydrogen bond O7-H···O3 1.71 Å | 1.2 |
| 4 | C1-S2-C5-N6 -63°; C5-N6-O7-H16 -179°; S2-C5-C8-C9 124° | 8.9 |
| 5 | C1-S2-C5-N6 -59°; C5-N6-O7-H16 -176°; S2-C5-C8-C9 -134° | 9.8 |

C=CC[C@H]1CCC=C1C#N:

| conformer | shape | relative energy (kJ/mol) |
| --- | --- | --- |
| 1 | C1-C2-C3-C4 -117°; C2-C3-C4-C5 64° | 0.0 |
| 2 | C1-C2-C3-C4 -118°; C2-C3-C4-C5 70° | 0.4 |
| 3 | C1-C2-C3-C4 113°; C2-C3-C4-C5 -56° | 0.5 |
| 4 | C1-C2-C3-C4 116°; C2-C3-C4-C5 -62° | 0.7 |
| 5 | C1-C2-C3-C4 115°; C2-C3-C4-C5 63° | 1.4 |

NCS(=O)(=O)NCCO:

| conformer | shape | relative energy (kJ/mol) |
| --- | --- | --- |
| 1 | H10-N1-C2-S3 58°; N1-C2-S3-O4 -47°; C2-S3-N6-C7 -154°; S3-N6-C7-C8 -59°; N6-C7-C8-O9 -47°; hydrogen bond O9-H···O5 2.25 Å | 0.0 |
| 2 | H10-N1-C2-S3 65°; N1-C2-S3-O4 -179°; C2-S3-N6-C7 -109°; S3-N6-C7-C8 85°; N6-C7-C8-O9 -59°; hydrogen bond O9-H···O4 2.26 Å | 0.2 |
| 3 | H10-N1-C2-S3 -73°; N1-C2-S3-O4 -175°; C2-S3-N6-C7 -52°; S3-N6-C7-C8 -61°; N6-C7-C8-O9 82°; hydrogen bond O9-H···O4 1.93 Å | 4.7 |
| 4 | H10-N1-C2-S3 -63°; N1-C2-S3-O4 -49°; C2-S3-N6-C7 -98°; S3-N6-C7-C8 140°; N6-C7-C8-O9 -57° | 5.1 |
| 5 | H10-N1-C2-S3 57°; N1-C2-S3-O4 -61°; C2-S3-N6-C7 99°; S3-N6-C7-C8 -178°; N6-C7-C8-O9 -60° | 6.3 |

CSC[C@H](C)OC(=O)CC(F)(F)F:

| conformer | shape | relative energy (kJ/mol) |
| --- | --- | --- |
| 1 | C1-S2-C3-C4 68°; S2-C3-C4-C5 175°; C3-C4-O6-C7 -103°; C4-O6-C7-O8 -10°; O6-C7-C9-C10 167° | 0.0 |
| 2 | C1-S2-C3-C4 -78°; S2-C3-C4-C5 -74°; C3-C4-O6-C7 -80°; C4-O6-C7-O8 -1°; O6-C7-C9-C10 -175° | 2.7 |
| 3 | C1-S2-C3-C4 68°; S2-C3-C4-C5 176°; C3-C4-O6-C7 -104°; C4-O6-C7-O8 -7°; O6-C7-C9-C10 -86° | 2.8 |
| 4 | C1-S2-C3-C4 72°; S2-C3-C4-C5 -177°; C3-C4-O6-C7 -140°; C4-O6-C7-O8 0°; O6-C7-C9-C10 83° | 5.3 |
| 5 | C1-S2-C3-C4 79°; S2-C3-C4-C5 53°; C3-C4-O6-C7 -155°; C4-O6-C7-O8 3°; O6-C7-C9-C10 74° | 6.8 |

C[C@H](CC#N)N(C)C:

| conformer | shape | relative energy (kJ/mol) |
| --- | --- | --- |
| 1 | C1-C2-C3-C4 62°; C1-C2-N6-C7 51° | 0.0 |
| 2 | C1-C2-C3-C4 66°; C1-C2-N6-C7 -163° | 0.3 |
| 3 | C1-C2-C3-C4 -50°; C1-C2-N6-C7 67° | 2.3 |
| 4 | C1-C2-C3-C4 -47°; C1-C2-N6-C7 55° | 3.3 |
| 5 | C1-C2-C3-C4 170°; C1-C2-N6-C7 -157° | 4.7 |

O=C(O)C/C=C/S:

| conformer | shape | relative energy (kJ/mol) |
| --- | --- | --- |
| 1 | O1-C2-O3-H8 0°; O1-C2-C4-C5 -15°; C2-C4-C5-C6 -128°; C5-C6-S7-H13 -1° | 0.0 |
| 2 | O1-C2-O3-H8 0°; O1-C2-C4-C5 -17°; C2-C4-C5-C6 -133°; C5-C6-S7-H13 -151° | 1.3 |
| 3 | O1-C2-O3-H8 -1°; O1-C2-C4-C5 -15°; C2-C4-C5-C6 1°; C5-C6-S7-H13 -176° | 6.3 |
| 4 | O1-C2-O3-H8 177°; O1-C2-C4-C5 -149°; C2-C4-C5-C6 -109°; C5-C6-S7-H13 0° | 14.5 |